## Electron affinities of radicals (calculated, gas phase, 298.15 K, machine-learned potential, ±0.03 eV)

radical: anion, electron affinity (eV)
[NH]NC#Cc1cc(Br)c2cnc(C(F)(F)F)c(F)c2c1: [NH-]NC#Cc1cc(Br)c2cnc(C(F)(F)F)c(F)c2c1, 1.843
N[N]C#Cc1cc(Br)c2cnc(C(F)(F)F)c(F)c2c1: N[N-]C#Cc1cc(Br)c2cnc(C(F)(F)F)c(F)c2c1, 2.525
CN(C[N+](=O)[O-])C1CC[C](C=O)CCC1[Si](C)(C)C: CN(C[N+](=O)[O-])C1CC[C-](C=O)CCC1[Si](C)(C)C, 1.812
[O]CS(=O)(=O)NCBr: O=S(=O)(C[O-])NCBr, 3.466